## Enthalpies of isomers (calculated, gas phase, 298.15 K, ±0.3 kcal/mol)

### C14H18O2

| isomer | enthalpy above the lowest of these (kcal/mol) |
| --- | --- |
| C=C(CO/C=C\CC)c1ccc(OC)cc1 | 0.0 |
| C=C(CO/C=C/CC)c1ccc(OC)cc1 | 1.2 |

### C10H9F3N2O3

| isomer | enthalpy above the lowest of these (kcal/mol) |
| --- | --- |
| Nc1ccc(/C=N\OC(=O)COC(F)(F)F)cc1 | 1.4 |
| Nc1ccc(/C=N/OC(=O)COC(F)(F)F)cc1 | 0.0 |

### C14H24BFN4O3S

| isomer | enthalpy above the lowest of these (kcal/mol) |
| --- | --- |
| C[C@@H](Cc1ccnc(CNB(O)O)n1)[C@@H](N)[C@@H]1C[C@H](F)OCCS1 | 3.3 |
| C[C@@H](Cc1ccnc(CNB(O)O)n1)[C@@H](N)[C@H]1C[C@H](F)OCCS1 | 1.8 |
| C[C@@H](Cc1ccnc(CNB(O)O)n1)[C@@H](N)[C@@H]1C[C@@H](F)OCCS1 | 0.0 |
| C[C@@H](Cc1ccnc(CNB(O)O)n1)[C@@H](N)[C@H]1C[C@@H](F)OCCS1 | 0.9 |

### C10H19FN4O8S

| isomer | enthalpy above the lowest of these (kcal/mol) |
| --- | --- |
| CC[C@@H]1[C@@H](/C(F)=N/O)[C@@H](S(N)(=O)=O)CC(O)(O)[C@H](NO)[C@@H]1[N+](=O)[O-] | 0.0 |
| CC[C@@H]1[C@@H](/C(F)=N\O)[C@H](S(N)(=O)=O)CC(O)(O)[C@H](NO)[C@H]1[N+](=O)[O-] | 4.3 |
| CC[C@@H]1[C@@H](/C(F)=N\O)[C@@H](S(N)(=O)=O)CC(O)(O)[C@H](NO)[C@H]1[N+](=O)[O-] | 1.3 |
| CC[C@@H]1[C@@H](/C(F)=N/O)[C@H](S(N)(=O)=O)CC(O)(O)[C@H](NO)[C@H]1[N+](=O)[O-] | 2.8 |

### C12H14FNO

| isomer | enthalpy above the lowest of these (kcal/mol) |
| --- | --- |
| NC[C@@H]1CC[C@H](c2ccc(F)cc2)C1=O | 0.4 |
| NC[C@@H]1CC[C@@H](c2ccc(F)cc2)C1=O | 0.0 |

### C6H11NO2

| isomer | enthalpy above the lowest of these (kcal/mol) |
| --- | --- |
| CCCC(=O)/N=C\CO | 2.7 |
| CCCC(=O)/N=C/CO | 0.0 |

### C12H18N6O2S2

| isomer | enthalpy above the lowest of these (kcal/mol) |
| --- | --- |
| CCc1c(C)nn(/C(C)=N/c2nc(CN)ns2)c1S(C)(=O)=O | 0.0 |
| CCc1c(C)nn(/C(C)=N\c2nc(CN)ns2)c1S(C)(=O)=O | 2.6 |

### C7H13ClN4O2

| isomer | enthalpy above the lowest of these (kcal/mol) |
| --- | --- |
| C=CN1CN[C@@](C)(Cl)[C@@]1(NN)C(=O)O | 0.5 |
| C=CN1CN[C@@](C)(Cl)[C@]1(NN)C(=O)O | 0.0 |